**Hydrogenation of the C=N bond with [H][H] by substituent (calculated, isolated molecules, 298.15 K, from a machine-learned potential, ±0.03 eV)**

substituent,molecule,product,reaction enthalpy (eV)
4-methylphenyl,Cc1ccc(COC(=N)CC(C)C)cc1,Cc1ccc(COC(N)CC(C)C)cc1,-0.508
4-nitrophenyl,CC(C)CC(=N)OCc1ccc([N+](=O)[O-])cc1,CC(C)CC(N)OCc1ccc([N+](=O)[O-])cc1,-0.595
isopropenyl,C=C(C)COC(=N)CC(C)C,C=C(C)COC(N)CC(C)C,-0.545
vinyl,C=CCOC(=N)CC(C)C,C=CCOC(N)CC(C)C,-0.517
propargyl,C#CCCOC(=N)CC(C)C,C#CCCOC(N)CC(C)C,-0.511